Calculated isomers (isolated molecules, 298.15 K)

**C8H12N2Si (±0.2 kcal/mol)**

isomer                   enthalpy above the lowest of these (kcal/mol)
C/N=C(\[SiH3])Cc1ccncc1  0.0
C/N=C(/[SiH3])Cc1ccncc1  2.4

**C3H7N7O2 (±0.5 kcal/mol)**

isomer                 enthalpy above the lowest of these (kcal/mol)
NCNC(=O)N(N)c1nnno1    0.0
NNc1ncn(/C(=N/O)NO)n1  47.2

**C21H30O (±0.3 kcal/mol)**

isomer                                               enthalpy above the lowest of these (kcal/mol)
Oc1cccc(CCC[C@@H]2CC[C@@H]3CC[C@H]4CCC[C@]43C2)c1    0.0
Oc1cccc(CCC[C@@H]2CC[C@@H]3CC[C@@H]4CCC[C@]34C2)c1   2.5
Oc1cccc(CCC[C@@H]2CC[C@@H]3CC[C@@H]4CCC[C@@]34C2)c1  6.7

**C5H10O3S2 (±0.5 kcal/mol)**

isomer                enthalpy above the lowest of these (kcal/mol)
COCSSCCC(=O)O         0.0
COCSSCOC(C)=O         9.7
CS(=O)(=O)C(=S)CCCO   27.5
COCC(=O)SC[S@@](C)=O  33.7
COCC(=S)CS(C)(=O)=O   36.1